Enthalpies of isomers of C15H21NO2, calculated (gas phase, 298.15 K, machine-learned potential, ±1.2 kJ/mol)

isomer,ΔH relative to the lowest isomer listed (kJ/mol)
COC(=O)[C@H]1CCNC[C@H]1[C@H](C)c1ccccc1,0
COC(=O)[C@H]1CCNC[C@@H]1[C@@H](C)c1ccccc1,1
COC(=O)[C@H]1CCNC[C@@H]1[C@H](C)c1ccccc1,1
COC(=O)[C@H]1CCNC[C@H]1[C@@H](C)c1ccccc1,3